Deprotonation enthalpies (calculated, gas phase, 298.15 K, ±0.02 eV):

**NNC1NCCCN1**

ion formed: atom, deprotonation enthalpy (eV)
- NNC1[N-]CCCN1: N, 16.430
- N[N-]C1NCCCN1: N, 16.787
- [NH-]NC1NCCCN1: N, 16.885

**CC(=O)CC(O)N(C)C**

- CC(=O)[CH-]C(O)N(C)C: C, 15.281
- [CH2-]C(=O)CC(O)N(C)C: C, 15.379
- CC(=O)CC([O-])N(C)C: O, 15.711

**O=C(O)CC=CCOO**

- O=C([O-])CC=CCOO: O, 14.359
- O=C(O)[CH-]C=CCOO: C, 14.939
- O=C(O)CC=CCO[O-]: O, 15.959

**C=C(C=CN)N(C)C**

- C=C(C=C[NH-])N(C)C: N, 15.884

**CNC(=O)C(N)F**

- C[N-]C(=O)C(N)F: N, 15.331
- CNC(=O)[C-](N)F: C, 16.497

**OC1CCOCC1**

- [O-]C1CCOCC1: O, 16.079

**CC(=O)CC(C)(C)C**

- CC(=O)[CH-]C(C)(C)C: C, 15.788
- [CH2-]C(=O)CC(C)(C)C: C, 15.858

**CSC1=CCCS1(=O)=O**

- CSC1=CC[CH-]S1(=O)=O: C, 15.899